## Heats of reaction (calculated, gas phase, 298.15 K, ±1.8 to 5 kJ/mol)

reaction,heat of reaction (kJ/mol),Gibbs energy of reaction (kJ/mol)
OCCN=CC=CC(F)F + methane (C) → ethanol (CCO) + CN=CC=CC(F)F,21.8,11.4
OCCN=CC=CC(F)F → O=CCN=CC=CC(F)F + hydrogen ([H][H]),84.4,46.1
CCc1csc(C(C)(C)C)n1 + methane (C) → ethane (CC) + CCc1csc(C(C)C)n1,22.0,15.5
CCc1csc(C(C)(C)C)n1 + chlorine (ClCl) → CCc1nc(C(C)(C)C)sc1Cl + hydrogen chloride (Cl),-105.5,-103.5
N#Cc1c[nH]c2cc(O)ccc12 + chlorine (ClCl) → N#Cc1c[nH]c2cc(O)cc(Cl)c12 + hydrogen chloride (Cl),-115.3,-113.0
N#Cc1c[nH]c2cc(O)ccc12 + nitric acid (O[N+](=O)[O-]) → N#Cc1c[nH]c2cc(O)cc([N+](=O)[O-])c12 + water (O),-104.8,-98.1
C=CC1CCC=C1Cl + hydrogen ([H][H]) → CCC1CCC=C1Cl,-128.4,-91.2
C=CC1CCC=C1Cl + chlorine (ClCl) → C=CC1C(Cl)=CCC1Cl + hydrogen chloride (Cl),-125.3,-123.0
CS(=O)(=O)C(O)(C(=O)OCC(F)F)n1ncnc1OC(F)(F)F + chlorine (ClCl) → CS(=O)(=O)C(O)(C(=O)OC(Cl)C(F)F)n1ncnc1OC(F)(F)F + hydrogen chloride (Cl),-96.4,-91.8
CS(=O)(=O)C(O)(C(=O)OCC(F)F)n1ncnc1OC(F)(F)F + methane (C) → CC(O)(n1ncnc1OC(F)(F)F)S(C)(=O)=O + O=COCC(F)F,-2.2,-14.6
CN(C)C1CCN(C(=O)O)CC1 + chlorine (ClCl) → CN(CCl)C1CCN(C(=O)O)CC1 + hydrogen chloride (Cl),-143.5,-139.6
CN(C)C1CCN(C(=O)O)CC1 + methylamine (CN) → CNC(=O)N1CCC(N(C)C)CC1 + water (O),-10.3,-6.3
C=C=CSC + water (O) → CSC=C(C)O,-130.4,-83.3
C=C=CSC + bromine (BrBr) → C=C(Br)C(Br)SC,-147.1,-98.4
CP(C)(=O)c1cccc(CF)c1 + nitric acid (O[N+](=O)[O-]) → CP(C)(=O)c1ccc([N+](=O)[O-])c(CF)c1 + water (O),-118.7,-109.5
CP(C)(=O)c1cccc(CF)c1 + chlorine (ClCl) → CP(C)(=O)c1cccc(C(F)Cl)c1 + hydrogen chloride (Cl),-126.6,-122.7